## Calculated effects of one substituent (isolated molecules, 298.15 K, machine-learned potential, ±0.5 kcal/mol)

### Bond dissociation enthalpy

substituent: molecule, product, bond dissociation enthalpy (kcal/mol)
methyl: Cc1cccc(C(=O)NCC#N)c1, Cc1[c]c(C(=O)NCC#N)ccc1 + [H], 110.7
H: N#CCNC(=O)c1ccccc1, N#CCNC(=O)c1[c]cccc1 + [H], 110.7
hydroxymethyl: N#CCNC(=O)c1cccc(CO)c1, N#CCNC(=O)c1[c]c(CO)ccc1 + [H], 111.5
methoxy: COc1cccc(C(=O)NCC#N)c1, COc1[c]c(C(=O)NCC#N)ccc1 + [H], 111.9
ethynyl: C#Cc1cccc(C(=O)NCC#N)c1, C#Cc1[c]c(C(=O)NCC#N)ccc1 + [H], 112.1
formyl: N#CCNC(=O)c1cccc(C=O)c1, N#CCNC(=O)c1[c]c(C=O)ccc1 + [H], 112.3
trifluoromethyl: N#CCNC(=O)c1cccc(C(F)(F)F)c1, N#CCNC(=O)c1[c]c(C(F)(F)F)ccc1 + [H], 112.3
chloro: N#CCNC(=O)c1cccc(Cl)c1, N#CCNC(=O)c1[c]c(Cl)ccc1 + [H], 112.7

methylthio: C=COC(C=C)SC, [CH]=C + C=CC([O])SC, 96.1
carbamoyl: C=COC(C=C)C(N)=O, [CH]=C + C=CC([O])C(N)=O, 99.7
methoxymethyl: C=COC(C=C)COC, [CH]=C + C=CC([O])COC, 99.8
acetyl: C=COC(C=C)C(C)=O, [CH]=C + C=CC([O])C(C)=O, 100.0
amino: C=COC(N)C=C, [CH]=C + C=CC(N)[O], 101.0
methyl: C=COC(C)C=C, [CH]=C + C=CC(C)[O], 101.2
propargyl: C#CCC(C=C)OC=C, C#CCC([O])C=C + [CH]=C, 101.5
2-thienyl: C=COC(C=C)c1cccs1, [CH]=C + C=CC([O])c1cccs1, 101.8

### Exchange of bromine for chlorine with Cl

substituent: molecule, product, reaction enthalpy (kcal/mol)
vinyl: C=CCCC(Br)NC(C)=O, C=CCCC(Cl)NC(C)=O + Br, 1.9
H: CCC(Br)NC(C)=O, CCC(Cl)NC(C)=O + Br, 1.9
amino: CC(=O)NC(Br)CCN, CC(=O)NC(Cl)CCN + Br, 2.1
fluoro: CC(=O)NC(Br)CCF, CC(=O)NC(Cl)CCF + Br, 2.2
isopropenyl: C=C(C)CCC(Br)NC(C)=O, C=C(C)CCC(Cl)NC(C)=O + Br, 2.2
formyl: CC(=O)NC(Br)CCC=O, CC(=O)NC(Cl)CCC=O + Br, 3.4